Tautomeric equilibria (calculated, isolated molecules, 298.15 K, from a machine-learned potential, ±1.7 kJ/mol)

tautomer A         tautomer B         ΔH (A to B) (kJ/mol)  ΔG (A to B) (kJ/mol)  B at equilibrium (%)
CC=C(O)C(=O)N(C)C  CCC(=O)C(=O)N(C)C  -24                   -28                   >99